Bond dissociation enthalpy by substituent, calculated (gas phase, 298.15 K, from a machine-learned potential, ±2 kJ/mol):

substituent,molecule,product,bond dissociation enthalpy (kJ/mol)
mercapto,Nc1cccc(S(=O)(=O)NCS)c1,Nc1cc[c]c(S(=O)(=O)NCS)c1 + [H],477.7
aminomethyl,NCCNS(=O)(=O)c1cccc(N)c1,NCCNS(=O)(=O)c1[c]ccc(N)c1 + [H],481.7
dimethylamino,CN(C)CNS(=O)(=O)c1cccc(N)c1,CN(C)CNS(=O)(=O)c1[c]ccc(N)c1 + [H],481.7
tert-butyl,CC(C)(C)CNS(=O)(=O)c1cccc(N)c1,CC(C)(C)CNS(=O)(=O)c1[c]ccc(N)c1 + [H],482.0
formyl,Nc1cccc(S(=O)(=O)NCC=O)c1,Nc1cc[c]c(S(=O)(=O)NCC=O)c1 + [H],482.1
methyl,CCNS(=O)(=O)c1cccc(N)c1,CCNS(=O)(=O)c1[c]ccc(N)c1 + [H],482.2
isopropyl,CC(C)CNS(=O)(=O)c1cccc(N)c1,CC(C)CNS(=O)(=O)c1[c]ccc(N)c1 + [H],482.2
cyclopropyl,Nc1cccc(S(=O)(=O)NCC2CC2)c1,Nc1cc[c]c(S(=O)(=O)NCC2CC2)c1 + [H],482.2
ethyl,CCCNS(=O)(=O)c1cccc(N)c1,CCCNS(=O)(=O)c1[c]ccc(N)c1 + [H],482.2
ethynyl,C#CCNS(=O)(=O)c1cccc(N)c1,C#CCNS(=O)(=O)c1[c]ccc(N)c1 + [H],482.2
methylthio,CSCNS(=O)(=O)c1cccc(N)c1,CSCNS(=O)(=O)c1[c]ccc(N)c1 + [H],482.3
chloro,Nc1cccc(S(=O)(=O)NCCl)c1,Nc1cc[c]c(S(=O)(=O)NCCl)c1 + [H],482.4
bromo,Nc1cccc(S(=O)(=O)NCBr)c1,Nc1cc[c]c(S(=O)(=O)NCBr)c1 + [H],482.4
carboxy,Nc1cccc(S(=O)(=O)NCC(=O)O)c1,Nc1cc[c]c(S(=O)(=O)NCC(=O)O)c1 + [H],482.8
acetamido,CC(=O)NCNS(=O)(=O)c1cccc(N)c1,CC(=O)NCNS(=O)(=O)c1[c]ccc(N)c1 + [H],483.0
amino,NCNS(=O)(=O)c1cccc(N)c1,NCNS(=O)(=O)c1[c]ccc(N)c1 + [H],483.3
carbamoyl,NC(=O)CNS(=O)(=O)c1cccc(N)c1,NC(=O)CNS(=O)(=O)c1[c]ccc(N)c1 + [H],483.6
methoxy,COCNS(=O)(=O)c1cccc(N)c1,COCNS(=O)(=O)c1[c]ccc(N)c1 + [H],483.9
cyano,N#CCNS(=O)(=O)c1cccc(N)c1,N#CCNS(=O)(=O)c1[c]ccc(N)c1 + [H],484.1
acetoxy,CC(=O)OCNS(=O)(=O)c1cccc(N)c1,CC(=O)OCNS(=O)(=O)c1[c]ccc(N)c1 + [H],486.2

substituent,molecule,product,bond dissociation enthalpy (kJ/mol)
chloro,CC#CCC(=S)OCCl,CC#C[CH]C(=S)OCCl + [H],328.3
ethynyl,C#CCOC(=S)CC#CC,C#CCOC(=S)[CH]C#CC + [H],331.5
H,CC#CCC(=S)OC,CC#C[CH]C(=S)OC + [H],332.4
dimethylphosphino,CC#CCC(=S)OCP(C)C,CC#C[CH]C(=S)OCP(C)C + [H],332.8
mercapto,CC#CCC(=S)OCS,CC#C[CH]C(=S)OCS + [H],333.2
cyanomethyl,CC#CCC(=S)OCCC#N,CC#C[CH]C(=S)OCCC#N + [H],333.9

substituent,molecule,product,bond dissociation enthalpy (kJ/mol)
vinyl,C=CC(C)(C)CC#N,C=C[C](C)CC#N + [CH3],313.6
phenyl,CC(C)(CC#N)c1ccccc1,[CH3] + C[C](CC#N)c1ccccc1,326.9
acetyl,CC(=O)C(C)(C)CC#N,C[C](CC#N)C(C)=O + [CH3],335.8
cyano,CC(C)(C#N)CC#N,[CH3] + C[C](C#N)CC#N,344.6
carboxy,CC(C)(CC#N)C(=O)O,[CH3] + C[C](CC#N)C(=O)O,345.2
methoxycarbonyl,COC(=O)C(C)(C)CC#N,COC(=O)[C](C)CC#N + [CH3],346.1
amino,CC(C)(N)CC#N,[CH3] + C[C](N)CC#N,348.5
mercapto,CC(C)(S)CC#N,[CH3] + C[C](S)CC#N,355.0
acetamido,CC(=O)NC(C)(C)CC#N,C[C](CC#N)NC(C)=O + [CH3],362.0
cyclopropyl,CC(C)(CC#N)C1CC1,[CH3] + C[C](CC#N)C1CC1,362.8
methoxy,COC(C)(C)CC#N,CO[C](C)CC#N + [CH3],363.0
isopropyl,CC(C)C(C)(C)CC#N,C[C](CC#N)C(C)C + [CH3],364.9
hydroxy,CC(C)(O)CC#N,[CH3] + C[C](O)CC#N,367.4
ethyl,CCC(C)(C)CC#N,CC[C](C)CC#N + [CH3],370.8
methylsulfonyl,CC(C)(CC#N)S(C)(=O)=O,[CH3] + C[C](CC#N)S(C)(=O)=O,373.8
aminomethyl,CC(C)(CN)CC#N,[CH3] + C[C](CN)CC#N,373.9
bromo,CC(C)(Br)CC#N,[CH3] + C[C](Br)CC#N,376.9
hydroxymethyl,CC(C)(CO)CC#N,[CH3] + C[C](CO)CC#N,377.4
acetoxy,CC(=O)OC(C)(C)CC#N,C[C](CC#N)OC(C)=O + [CH3],378.2
trifluoromethyl,CC(C)(CC#N)C(F)(F)F,[CH3] + C[C](CC#N)C(F)(F)F,383.0